# Vibrations (computed, isolated molecules, harmonic)

## COC(C)(Cc1ccccc1)OC, C11H16O2

Frequencies (harmonic, cm-1): 35, 70, 78, 103, 131, 170, 202, 216, 250, 266, 279, 335, 355, 400, 412, 414, 478, 552, 589, 629, 641, 712, 737, 780, 843, 861, 867, 928, 937, 953, 989, 1005, 1019, 1052, 1079, 1101, 1112, 1129, 1166, 1173, 1183, 1186, 1201, 1205, 1226, 1236, 1259, 1308, 1338, 1352, 1367, 1417, 1467, 1474, 1481, 1488, 1490, 1498, 1508, 1511, 1522, 1528, 1534, 1632, 1654, 3026, 3028, 3054, 3059, 3095, 3097, 3109, 3139, 3141, 3142, 3151, 3168, 3180, 3190, 3200, 3207
Zero-point energy: 157.4 kcal/mol
Entropy at 298.15 K (vibrations below 60 cm^-1 counted as 60): 475.3 J/(mol K)
Rotational constants (GHz): 1.642, 0.474, 0.436

## C=C[C@@H](CC(=O)O)O/C=C/c1ccc(OC)cc1, C14H16O4

Frequencies (harmonic, cm-1): 21, 27, 36, 56, 62, 86, 95, 108, 121, 176, 186, 218, 259, 263, 292, 309, 348, 374, 409, 418, 426, 484, 517, 527, 535, 548, 617, 642, 650, 677, 704, 730, 796, 815, 824, 853, 869, 888, 912, 948, 955, 955, 958, 974, 1015, 1030, 1037, 1084, 1108, 1126, 1160, 1176, 1183, 1189, 1197, 1213, 1235, 1258, 1286, 1292, 1311, 1324, 1335, 1347, 1352, 1361, 1367, 1431, 1449, 1462, 1473, 1480, 1506, 1518, 1554, 1621, 1663, 1690, 1694, 1815, 3019, 3056, 3061, 3086, 3123, 3146, 3156, 3159, 3176, 3182, 3198, 3201, 3206, 3218, 3241, 3767
Zero-point energy: 173.0 kcal/mol
Entropy at 298.15 K (vibrations below 60 cm^-1 counted as 60): 577.4 J/(mol K)
Rotational constants (GHz): 1.437, 0.127, 0.122

## C[S@@](=O)[C@@H]1C[C@@H]1c1ccco1, C8H10O2S

Frequencies (harmonic, cm-1): 38, 63, 79, 140, 184, 227, 240, 289, 313, 380, 446, 498, 606, 609, 673, 699, 740, 750, 824, 845, 881, 896, 902, 944, 954, 960, 977, 1030, 1054, 1078, 1095, 1110, 1116, 1128, 1171, 1196, 1233, 1260, 1316, 1334, 1391, 1429, 1460, 1473, 1491, 1552, 1650, 3044, 3149, 3151, 3156, 3160, 3164, 3246, 3260, 3271, 3292
Zero-point energy: 103.8 kcal/mol
Entropy at 298.15 K (vibrations below 60 cm^-1 counted as 60): 429.6 J/(mol K)
Rotational constants (GHz): 1.755, 0.694, 0.602